Conformers of COC(=O)NS(=O)(=O)[C@]12CCC[C@H]1OC[C@H](S(C)(=O)=O)CS2 (computed, gas phase, atoms numbered as in the SMILES, hydrogens last, ±0.4 kJ/mol)

conformer: shape | energy above the lowest (kJ/mol)
1: C1-O2-C3-O4 -6°; O2-C3-N5-S6 -21°; C3-N5-S6-O7 171°; N5-S6-C9-C10 -61°; C15-C16-S17-C18 -57° | 0.00
2: C1-O2-C3-O4 -1°; O2-C3-N5-S6 168°; C3-N5-S6-O7 -156°; N5-S6-C9-C10 -69°; C15-C16-S17-C18 -57° | 0.34
3: C1-O2-C3-O4 -1°; O2-C3-N5-S6 155°; C3-N5-S6-O7 -18°; N5-S6-C9-C10 62°; C15-C16-S17-C18 -61° | 5.33
4: C1-O2-C3-O4 0°; O2-C3-N5-S6 -169°; C3-N5-S6-O7 155°; N5-S6-C9-C10 -63°; C15-C16-S17-C18 178° | 6.67
5: C1-O2-C3-O4 -2°; O2-C3-N5-S6 -3°; C3-N5-S6-O7 -32°; N5-S6-C9-C10 -65°; C15-C16-S17-C18 -60° | 9.50